**Bonds broken and formed (calculated, isolated molecules, 298.15 K, bond dissociation enthalpies in kJ/mol, from a machine-learned potential, ±2 kJ/mol)**

N#CC(C=O)NC(=O)c1ccccc1 + N → NC(=O)c1ccccc1 + N#CC(N)C=O
Broken: C-N in N#CC(C=O)NC(=O)c1ccccc1 407, N-H in N 449
Formed: C-N in NC(=O)c1ccccc1 410, N-H in N#CC(N)C=O 429
ΔH = 856 - 839 = 17 kJ/mol

C=C(C)C1CC1c1ccc(N)cc1 + Br → C=C(C)Br + Nc1ccc(C2CC2)cc1
Broken: C-C in C=C(C)C1CC1c1ccc(N)cc1 448, Br-H in Br 365
Formed: C-Br in C=C(C)Br 331, C-H in Nc1ccc(C2CC2)cc1 451
ΔH = 813 - 782 = 31 kJ/mol